# Enthalpies of isomers of C13H14O2, calculated (isolated molecules, 298.15 K, ±1 kJ/mol)

| isomer | relative enthalpy (kJ/mol) |
| --- | --- |
| C=CC/C=C/[C@H](C=O)Oc1ccccc1 | 0.0 |
| C=CC/C=C\[C@H](C=O)Oc1ccccc1 | 3.4 |